Electron affinities of radicals, calculated (isolated molecules, 298.15 K, from a machine-learned potential, ±2 kJ/mol):

| radical | anion | electron affinity (kJ/mol) |
| --- | --- | --- |
| [NH]CN1CCC(C=O)C1 | [NH-]CN1CCC(C=O)C1 | 124.0 |
| NCN1CC[C](C=O)C1 | NCN1CC[C-](C=O)C1 | 166.9 |